## Computed reaction enthalpies from bond strengths (isolated molecules, 298.15 K, bond dissociation enthalpies in kJ/mol, ±2 kJ/mol)

Sc1nnon1 + N -> Nc1nnon1 + S
Broken: C-S in Sc1nnon1 403.9, N-H in N 448.6
Formed: C-N in Nc1nnon1 493.7, S-H in S 380.5
ΔH = 852.5 - 874.2 = -21.7 kJ/mol

CC(C)c1cccc(S(=O)(=O)NCBr)c1 + Cl -> O=S(=O)(NCBr)c1cccc(Cl)c1 + CCC
Broken: C-C in CC(C)c1cccc(S(=O)(=O)NCBr)c1 415.3, Cl-H in Cl 431.1
Formed: C-Cl in O=S(=O)(NCBr)c1cccc(Cl)c1 403.9, C-H in CCC 411.8
ΔH = 846.4 - 815.7 = 30.7 kJ/mol